Calculated bond dissociation enthalpy by substituent (isolated molecules, 298.15 K, machine-learned potential, ±2 kJ/mol)

substituent: molecule; product; bond dissociation enthalpy (kJ/mol)
nitro: NCNC(=O)c1cccc([N+](=O)[O-])c1; N[CH]NC(=O)c1cccc([N+](=O)[O-])c1 + [H]; 388
methoxycarbonyl: COC(=O)c1cccc(C(=O)NCN)c1; COC(=O)c1cccc(C(=O)N[CH]N)c1 + [H]; 389
dimethylamino: CN(C)c1cccc(C(=O)NCN)c1; CN(C)c1cccc(C(=O)N[CH]N)c1 + [H]; 389
formyl: NCNC(=O)c1cccc(C=O)c1; N[CH]NC(=O)c1cccc(C=O)c1 + [H]; 389
methylthio: CSc1cccc(C(=O)NCN)c1; CSc1cccc(C(=O)N[CH]N)c1 + [H]; 389
cyclopropyl: NCNC(=O)c1cccc(C2CC2)c1; N[CH]NC(=O)c1cccc(C2CC2)c1 + [H]; 389
methoxy: COc1cccc(C(=O)NCN)c1; COc1cccc(C(=O)N[CH]N)c1 + [H]; 389
mercapto: NCNC(=O)c1cccc(S)c1; N[CH]NC(=O)c1cccc(S)c1 + [H]; 390
phenyl: NCNC(=O)c1cccc(-c2ccccc2)c1; N[CH]NC(=O)c1cccc(-c2ccccc2)c1 + [H]; 390
ethyl: CCc1cccc(C(=O)NCN)c1; CCc1cccc(C(=O)N[CH]N)c1 + [H]; 390
amino: NCNC(=O)c1cccc(N)c1; N[CH]NC(=O)c1cccc(N)c1 + [H]; 390
methyl: Cc1cccc(C(=O)NCN)c1; Cc1cccc(C(=O)N[CH]N)c1 + [H]; 390

amino: NCOCc1ccccc1; NCO[CH]c1ccccc1 + [H]; 348
methyl: CCOCc1ccccc1; CCO[CH]c1ccccc1 + [H]; 348
aminomethyl: NCCOCc1ccccc1; NCCO[CH]c1ccccc1 + [H]; 351
methoxy: COCOCc1ccccc1; COCO[CH]c1ccccc1 + [H]; 351
benzyl: c1ccc(CCOCc2ccccc2)cc1; [CH](OCCc1ccccc1)c1ccccc1 + [H]; 353
methylthio: CSCOCc1ccccc1; CSCO[CH]c1ccccc1 + [H]; 353
formyl: O=CCOCc1ccccc1; O=CCO[CH]c1ccccc1 + [H]; 354
fluoro: FCOCc1ccccc1; FCO[CH]c1ccccc1 + [H]; 358
acetyl: CC(=O)COCc1ccccc1; CC(=O)CO[CH]c1ccccc1 + [H]; 358
bromo: BrCOCc1ccccc1; BrCO[CH]c1ccccc1 + [H]; 361
cyano: N#CCOCc1ccccc1; N#CCO[CH]c1ccccc1 + [H]; 362
acetamido: CC(=O)NCOCc1ccccc1; CC(=O)NCO[CH]c1ccccc1 + [H]; 369

methylsulfonyl: CC(C)(C)CS(C)(=O)=O; [CH3] + C[C](C)CS(C)(=O)=O; 350
methylthio: CSCC(C)(C)C; CSC[C](C)C + [CH3]; 358
mercapto: CC(C)(C)CS; [CH3] + C[C](C)CS; 358
formyl: CC(C)(C)CC=O; [CH3] + C[C](C)CC=O; 361
carboxy: CC(C)(C)CC(=O)O; [CH3] + C[C](C)CC(=O)O; 363
carbamoyl: CC(C)(C)CC(N)=O; [CH3] + C[C](C)CC(N)=O; 363
phenyl: CC(C)(C)Cc1ccccc1; [CH3] + C[C](C)Cc1ccccc1; 365
H: CC(C)(C)C; [CH3] + C[C](C)C; 366
fluoro: CC(C)(C)CF; [CH3] + C[C](C)CF; 368
acetamido: CC(=O)NCC(C)(C)C; C[C](C)CNC(C)=O + [CH3]; 369
methoxy: COCC(C)(C)C; COC[C](C)C + [CH3]; 371
ethynyl: C#CCC(C)(C)C; C#CC[C](C)C + [CH3]; 371